# Computed effects of one substituent (gas phase, 298.15 K, machine-learned potential, ±0.7 kcal/mol)

## Bond dissociation enthalpy

substituent,molecule,product,bond dissociation enthalpy (kcal/mol)
dimethylamino,CC(=O)OC(N)C(=O)OCN(C)C,CC(=O)OC(N)C(=O)O[CH]N(C)C + [H],95.8
amino,CC(=O)OC(N)C(=O)OCN,CC(=O)OC(N)C(=O)O[CH]N + [H],98.8
benzyl,CC(=O)OC(N)C(=O)OCCc1ccccc1,CC(=O)OC(N)C(=O)O[CH]Cc1ccccc1 + [H],100.0
aminomethyl,CC(=O)OC(N)C(=O)OCCN,CC(=O)OC(N)C(=O)O[CH]CN + [H],100.1
fluoro,CC(=O)OC(N)C(=O)OCF,CC(=O)OC(N)C(=O)O[CH]F + [H],101.1

substituent,molecule,product,bond dissociation enthalpy (kcal/mol)
4-nitrophenyl,N=C(CC1CCC1)OCc1ccc([N+](=O)[O-])cc1,N=C([CH]C1CCC1)OCc1ccc([N+](=O)[O-])cc1 + [H],91.9
carboxy,N=C(CC1CCC1)OCC(=O)O,N=C([CH]C1CCC1)OCC(=O)O + [H],92.7
methoxycarbonyl,COC(=O)COC(=N)CC1CCC1,COC(=O)COC(=N)[CH]C1CCC1 + [H],92.9
H,COC(=N)CC1CCC1,COC(=N)[CH]C1CCC1 + [H],93.2
4-methoxyphenyl,COc1ccc(COC(=N)CC2CCC2)cc1,COc1ccc(COC(=N)[CH]C2CCC2)cc1 + [H],94.7

## Hydration of the carbonyl group with O

substituent,molecule,product,reaction enthalpy (kcal/mol)
carboxy,O=C(O)CC(=O)c1cccc(CO)c1,O=C(O)CC(O)(O)c1cccc(CO)c1,-7.1
aminomethyl,NCCC(=O)c1cccc(CO)c1,NCCC(O)(O)c1cccc(CO)c1,-6.0
acetoxy,CC(=O)OCC(=O)c1cccc(CO)c1,CC(=O)OCC(O)(O)c1cccc(CO)c1,-5.8
ethynyl,C#CCC(=O)c1cccc(CO)c1,C#CCC(O)(O)c1cccc(CO)c1,-5.5
isopropyl,CC(C)CC(=O)c1cccc(CO)c1,CC(C)CC(O)(O)c1cccc(CO)c1,-2.0